**Conformers, computed (gas phase, atoms numbered as in the SMILES, hydrogens last, machine-learned potential, ±0.4 kJ/mol)**

C=CCOCCO

conformer  shape                                                                                      energy above the lowest (kJ/mol)
1          C1-C2-C3-O4 124°; C2-C3-O4-C5 -69°; C3-O4-C5-C6 -172°; O4-C5-C6-O7 61°; C5-C6-O7-H17 -51°  0.00
2          C1-C2-C3-O4 2°; C2-C3-O4-C5 -180°; C3-O4-C5-C6 -174°; O4-C5-C6-O7 61°; C5-C6-O7-H17 -51°   0.64
3          C1-C2-C3-O4 126°; C2-C3-O4-C5 -71°; C3-O4-C5-C6 176°; O4-C5-C6-O7 -61°; C5-C6-O7-H17 51°   0.89
4          C1-C2-C3-O4 126°; C2-C3-O4-C5 179°; C3-O4-C5-C6 176°; O4-C5-C6-O7 -60°; C5-C6-O7-H17 51°   1.30
5          C1-C2-C3-O4 10°; C2-C3-O4-C5 82°; C3-O4-C5-C6 178°; O4-C5-C6-O7 -60°; C5-C6-O7-H17 51°     2.37

C=CCOCF

conformer  shape                                                energy above the lowest (kJ/mol)
1          C1-C2-C3-O4 -1°; C2-C3-O4-C5 170°; C3-O4-C5-F6 69°   0.00
2          C1-C2-C3-O4 125°; C2-C3-O4-C5 169°; C3-O4-C5-F6 69°  0.49
3          C1-C2-C3-O4 6°; C2-C3-O4-C5 86°; C3-O4-C5-F6 75°     1.01
4          C1-C2-C3-O4 122°; C2-C3-O4-C5 95°; C3-O4-C5-F6 -68°  2.92
5          C1-C2-C3-O4 127°; C2-C3-O4-C5 -66°; C3-O4-C5-F6 84°  3.63

C=CCOCc1ccc(F)cc1

conformer  shape                                                                    energy above the lowest (kJ/mol)
1          C1-C2-C3-O4 123°; C2-C3-O4-C5 -67°; C3-O4-C5-C6 -65°; O4-C5-C6-C7 -49°   0.00
2          C1-C2-C3-O4 2°; C2-C3-O4-C5 -177°; C3-O4-C5-C6 70°; O4-C5-C6-C7 43°      2.01
3          C1-C2-C3-O4 125°; C2-C3-O4-C5 179°; C3-O4-C5-C6 69°; O4-C5-C6-C7 -138°   2.89
4          C1-C2-C3-O4 122°; C2-C3-O4-C5 176°; C3-O4-C5-C6 -70°; O4-C5-C6-C7 133°   3.57
5          C1-C2-C3-O4 1°; C2-C3-O4-C5 -180°; C3-O4-C5-C6 -178°; O4-C5-C6-C7 -143°  4.37

CC#CCOCC(C)=O

conformer  shape                                                  energy above the lowest (kJ/mol)
1          C3-C4-O5-C6 -55°; C4-O5-C6-C7 90°; O5-C6-C7-C8 31°     0.00
2          C3-C4-O5-C6 -65°; C4-O5-C6-C7 178°; O5-C6-C7-C8 -15°   0.03
3          C3-C4-O5-C6 66°; C4-O5-C6-C7 -174°; O5-C6-C7-C8 16°    0.13
4          C3-C4-O5-C6 -61°; C4-O5-C6-C7 -72°; O5-C6-C7-C8 -178°  2.73
5          C3-C4-O5-C6 180°; C4-O5-C6-C7 -179°; O5-C6-C7-C8 3°    4.87

CC#CCOCCC#N

conformer  shape                                                  energy above the lowest (kJ/mol)
1          C3-C4-O5-C6 -65°; C4-O5-C6-C7 178°; O5-C6-C7-C8 179°   0.00
2          C3-C4-O5-C6 63°; C4-O5-C6-C7 173°; O5-C6-C7-C8 -67°    1.64
3          C3-C4-O5-C6 66°; C4-O5-C6-C7 177°; O5-C6-C7-C8 -65°    1.70
4          C3-C4-O5-C6 -67°; C4-O5-C6-C7 170°; O5-C6-C7-C8 -68°   2.79
5          C3-C4-O5-C6 -180°; C4-O5-C6-C7 180°; O5-C6-C7-C8 180°  5.34

CC#CCOCCC(C)=O

conformer  shape                                                                      energy above the lowest (kJ/mol)
1          C3-C4-O5-C6 -66°; C4-O5-C6-C7 -171°; O5-C6-C7-C8 68°; C6-C7-C8-C9 -144°    0.00
2          C3-C4-O5-C6 65°; C4-O5-C6-C7 166°; O5-C6-C7-C8 -71°; C6-C7-C8-C9 155°      0.07
3          C3-C4-O5-C6 67°; C4-O5-C6-C7 -179°; O5-C6-C7-C8 -179°; C6-C7-C8-C9 -175°   0.90
4          C3-C4-O5-C6 -65°; C4-O5-C6-C7 -178°; O5-C6-C7-C8 -179°; C6-C7-C8-C9 -176°  0.93
5          C3-C4-O5-C6 -180°; C4-O5-C6-C7 -180°; O5-C6-C7-C8 180°; C6-C7-C8-C9 180°   4.78